# Proton affinities (calculated, gas phase, 298.15 K, ±0.02 eV)

## CC(=O)OC(N)CCN

ion formed,atom,proton affinity (eV)
CC(=O)OC(N)CC[NH3+],N,9.991
CC(=O)OC([NH3+])CCN,N,9.956

## N#CCS(=O)(=O)NCCO

ion formed,atom,proton affinity (eV)
N#CCS(=O)(=O)NCC[OH2+],O,8.658
N#CCS(=O)(=[OH+])NCCO,O,8.598
[NH+]#CCS(=O)(=O)NCCO,N,8.250